Computed enthalpies of homolysis (gas phase, 298.15 K, some bonds left out, ±0.5 kcal/mol)

COC(=O)CC(N)CNC(C)=O

bond: radicals formed; enthalpy of homolysis (kcal/mol)
N-H: COC(=O)CC(N)C[N]C(C)=O + hydrogen atom ([H]); 108.7
N-H: COC(=O)CC([NH])CNC(C)=O + hydrogen atom ([H]); 101.2
C-O: methoxy radical (C[O]) + CC(=O)NCC(N)C[C]=O; 100.7
C-H: [CH2]C(=O)NCC(N)CC(=O)OC + hydrogen atom ([H]); 98.8
C-N: [CH2]C(N)CC(=O)OC + CC([NH])=O; 97.7
C-N: COC(=O)CC(N)C[NH] + acetyl radical (C[C]=O); 97.0
C-H: COC(=O)[CH]C(N)CNC(C)=O + hydrogen atom ([H]); 95.4
C-C: CO[C]=O + [CH2]C(N)CNC(C)=O; 95.1
C-H: COC(=O)CC(N)[CH]NC(C)=O + hydrogen atom ([H]); 92.2
C-H: COC(=O)C[C](N)CNC(C)=O + hydrogen atom ([H]); 91.8
C-N: COC(=O)C[CH]CNC(C)=O + amino radical ([NH2]); 88.2
C-O: methyl radical ([CH3]) + CC(=O)NCC(N)CC([O])=O; 88.2
C-C: COC(=O)CC(N)CN[C]=O + methyl radical ([CH3]); 88.1
C-C: [CH2]C(=O)OC + CC(=O)NC[CH]N; 79.7
C-C: COC(=O)C[CH]N + [CH2]NC(C)=O; 78.2

COC(=O)CC(N)COC(C)=O

N-H: COC(=O)CC([NH])COC(C)=O + hydrogen atom ([H]); 101.4
C-O: methoxy radical (C[O]) + CC(=O)OCC(N)C[C]=O; 100.8
C-H: [CH2]OC(=O)CC(N)COC(C)=O + hydrogen atom ([H]); 99.5
C-H: COC(=O)CC(N)[CH]OC(C)=O + hydrogen atom ([H]); 99.5
C-O: COC(=O)CC(N)C[O] + acetyl radical (C[C]=O); 99.4
C-H: [CH2]C(=O)OCC(N)CC(=O)OC + hydrogen atom ([H]); 98.3
C-H: COC(=O)[CH]C(N)COC(C)=O + hydrogen atom ([H]); 96.4
C-C: CO[C]=O + [CH2]C(N)COC(C)=O; 94.9
C-C: COC(=O)CC(N)CO[C]=O + methyl radical ([CH3]); 93.7
C-H: COC(=O)C[C](N)COC(C)=O + hydrogen atom ([H]); 91.1
C-O: [CH2]C(N)CC(=O)OC + CC([O])=O; 89.3
C-O: methyl radical ([CH3]) + CC(=O)OCC(N)CC([O])=O; 88.9
C-N: COC(=O)C[CH]COC(C)=O + amino radical ([NH2]); 88.1
C-C: COC(=O)C[CH]N + [CH2]OC(C)=O; 82.5
C-C: [CH2]C(=O)OC + CC(=O)OC[CH]N; 77.4